## Computed deprotonation enthalpies (isolated molecules, 298.15 K, ±0.5 kcal/mol)

### CSCNCCO

ion formed: atom, deprotonation enthalpy (kcal/mol)
CSCNCC[O-]: O, 364.8

### O=CCCCC[N+](=O)[O-]

O=CCCC[CH-][N+](=O)[O-]: C, 349.1
O=C[CH-]CCC[N+](=O)[O-]: C, 351.2

### NC1CCCC(CO)N1

NC1CCCC(C[O-])N1: O, 369.8
NC1CCCC(CO)[N-]1: N, 372.7
[NH-]C1CCCC(CO)N1: N, 384.4

### CNc1coc(Cl)n1

C[N-]c1coc(Cl)n1: N, 361.7

### O=CCC=CCF

O=C[CH-]C=CCF: C, 342.9